Enthalpies of isomers (computed, gas phase, 298.15 K, ±0.3 kcal/mol)

**C9H16N2O2**

isomer,ΔH relative to the lowest isomer listed (kcal/mol)
C=C[C@@H](OC/C=C\N(C)C)C(N)=O,4.4
C=C[C@@H](OC/C=C/N(C)C)C(N)=O,0.0

**C13H11F3N6O2**

isomer,ΔH relative to the lowest isomer listed (kcal/mol)
NC(=O)c1nc(/C(F)=N\O)cnc1Cc1ccc(N)nc1C(F)F,3.3
NC(=O)c1nc(/C(F)=N/O)cnc1Cc1ccc(N)nc1C(F)F,0.0

**C4H10N2O3Si**

isomer,ΔH relative to the lowest isomer listed (kcal/mol)
CO/C(C[N+](=O)[O-])=N/C[SiH3],128.9
N[C@@H]([SiH3])C(=O)NCC(=O)O,28.0
CC(=O)NCO[SiH2]C(N)=O,0.0

**C13H24BN3O3**

isomer,ΔH relative to the lowest isomer listed (kcal/mol)
C#C[C@@]1(NC)[C@@H](O)C[C@H](C/C=C\B(O)O)C[C@]1(C)NN,4.6
C#C[C@@]1(NC)[C@@H](O)C[C@H](C/C=C/B(O)O)C[C@@]1(C)NN,4.3
C#C[C@@]1(NC)[C@@H](O)C[C@@H](C/C=C\B(O)O)C[C@@]1(C)NN,2.6
C#C[C@@]1(NC)[C@H](O)C[C@H](C/C=C/B(O)O)C[C@@]1(C)NN,0.0